Conformers, computed (isolated molecules, atoms numbered as in the SMILES, hydrogens last, from a machine-learned potential, ±0.004 eV):

C=CN1C[C@H]1c1ccc(OC)cc1:

| conformer | shape | relative energy (eV) |
| --- | --- | --- |
| 1 | C1-C2-N3-C4 112°; C4-C5-C6-C7 -122°; C8-C9-O10-C11 179° | 0.000 |
| 2 | C1-C2-N3-C4 45°; C4-C5-C6-C7 14°; C8-C9-O10-C11 -179° | 0.079 |
| 3 | C1-C2-N3-C4 -150°; C4-C5-C6-C7 -130°; C8-C9-O10-C11 1° | 0.088 |
| 4 | C1-C2-N3-C4 -153°; C4-C5-C6-C7 -128°; C8-C9-O10-C11 -179° | 0.089 |

OCOCn1nnc(F)n1:

| conformer | shape | relative energy (eV) |
| --- | --- | --- |
| 1 | H11-O1-C2-O3 -92°; O1-C2-O3-C4 49°; C2-O3-C4-N5 60°; O3-C4-N5-N6 -88° | 0.000 |
| 2 | H11-O1-C2-O3 68°; O1-C2-O3-C4 68°; C2-O3-C4-N5 82°; O3-C4-N5-N6 -93° | 0.003 |
| 3 | H11-O1-C2-O3 -68°; O1-C2-O3-C4 -67°; C2-O3-C4-N5 -87°; O3-C4-N5-N6 -100° | 0.005 |
| 4 | H11-O1-C2-O3 -90°; O1-C2-O3-C4 45°; C2-O3-C4-N5 61°; O3-C4-N5-N6 96°; hydrogen bond O1-H···N10 2.29 Å | 0.007 |
| 5 | H11-O1-C2-O3 78°; O1-C2-O3-C4 -84°; C2-O3-C4-N5 82°; O3-C4-N5-N6 -85°; hydrogen bond O1-H···N6 2.19 Å | 0.033 |

CP(C)CC(O)(O)c1ccc(C(F)(F)F)cc1:

| conformer | shape | relative energy (eV) |
| --- | --- | --- |
| 1 | C1-P2-C4-C5 165°; P2-C4-C5-O6 62°; C4-C5-O6-H26 -175°; C4-C5-O7-H27 48°; C4-C5-C8-C9 -81° | 0.000 |
| 2 | C1-P2-C4-C5 165°; P2-C4-C5-O6 -58°; C4-C5-O6-H26 48°; C4-C5-O7-H27 -176°; C4-C5-C8-C9 -77° | 0.001 |
| 3 | C1-P2-C4-C5 -168°; P2-C4-C5-O6 -177°; C4-C5-O6-H26 -178°; C4-C5-O7-H27 51°; C4-C5-C8-C9 -77° | 0.101 |
| 4 | C1-P2-C4-C5 -173°; P2-C4-C5-O6 -59°; C4-C5-O6-H26 -59°; C4-C5-O7-H27 -176°; C4-C5-C8-C9 -104° | 0.122 |